Calculated bond dissociation enthalpies of N#CCC(=O)NCO (isolated molecules, 298.15 K, from a machine-learned potential, ±0.5 kcal/mol):

| bond | radicals formed | bond dissociation enthalpy (kcal/mol) |
| --- | --- | --- |
| C-C | [C]#N + [CH2]C(=O)NCO | 115.6 |
| N-H | N#CCC(=O)[N]CO + [H] | 111.3 |
| O-H | N#CCC(=O)NC[O] + [H] | 107.8 |
| C-N | N#CC[C]=O + [NH]CO | 101.3 |
| C-N | N#CCC([NH])=O + [CH2]O | 100.9 |
| C-H | N#CCC(=O)N[CH]O + [H] | 96.2 |
| C-O | [CH2]NC(=O)CC#N + [OH] | 92.5 |
| C-H | N#C[CH]C(=O)NCO + [H] | 91.6 |
| C-C | [CH2]C#N + O=[C]NCO | 81.1 |